Bonds broken and formed (calculated, gas phase, 298.15 K, bond dissociation enthalpies in kJ/mol, from a machine-learned potential, ±2 kJ/mol)

CC(C)(C)C1CCCC(C=O)N1 + chlorine, ClCl → hydrogen chloride, Cl + CC(C)(C)C1(Cl)CCCC(C=O)N1: ΔH -153.7 kJ/mol
  broken: H-C in CC(C)(C)C1CCCC(C=O)N1 382.0, Cl-Cl in chlorine, ClCl 242.0
  formed: H-Cl in hydrogen chloride, Cl 431.1, C-Cl in CC(C)(C)C1(Cl)CCCC(C=O)N1 346.6

O=[N+]([O-])c1cc(Cl)[nH]n1 + hydrogen, [H][H] → O=[N+]([O-])c1cc[nH]n1 + hydrogen chloride, Cl: ΔH -79.8 kJ/mol
  broken: C-Cl in O=[N+]([O-])c1cc(Cl)[nH]n1 418.9, H-H in hydrogen, [H][H] 435.4
  formed: C-H in O=[N+]([O-])c1cc[nH]n1 503.0, Cl-H in hydrogen chloride, Cl 431.1

mercaptocyclohexane, SC1CCCCC1 + hydrogen chloride, Cl → chlorocyclohexane, ClC1CCCCC1 + hydrogen sulfide, S: ΔH 3.4 kJ/mol
  broken: C-S in mercaptocyclohexane, SC1CCCCC1 314.4, Cl-H in hydrogen chloride, Cl 431.1
  formed: C-Cl in chlorocyclohexane, ClC1CCCCC1 361.6, S-H in hydrogen sulfide, S 380.5